**Conformers of CC(=O)N[C@@H]1C[N@@]1[S@](C)=O, calculated (isolated molecules, atoms numbered as in the SMILES, hydrogens last, ±0.1 kcal/mol)**

conformer	shape	energy above the lowest (kcal/mol)
1	C1-C2-N4-C5 -177°; C2-N4-C5-C6 163°; C6-N7-S8-C9 150°	0.00
2	C1-C2-N4-C5 -179°; C2-N4-C5-C6 166°; C6-N7-S8-C9 150°	0.06
3	C1-C2-N4-C5 -173°; C2-N4-C5-C6 161°; C6-N7-S8-C9 151°	0.11
4	C1-C2-N4-C5 -7°; C2-N4-C5-C6 -109°; C6-N7-S8-C9 155°	3.39